## Computed binding of pairs of molecules (gas phase, best geometry found, against the relaxed molecules far apart, machine-learned potential, ±0.4 kJ/mol)

pair	energy gained on contact (kJ/mol)
CC=C=CN with acetylene, C#C	16
C=CC(=C)CCl with chlorobenzene, Clc1ccccc1	19
O=CCC(F)F with methanethiol, CS	21
O=CC1=CC1 with pyrrole, c1cc[nH]c1	31